Bond lengths and angles of CN[C@@H]1C[C@@H](O)C[C@@H](F)C[C@H](C(C)C)C1 (calculated, isolated molecules, atoms numbered as in the SMILES, hydrogens last)

| bond | length (Å) |
| --- | --- |
| C1-N2 | 1.457 |
| N2-C3 | 1.465 |
| C3-C4 | 1.536 |
| C4-C5 | 1.520 |
| C5-O6 | 1.429 |
| C5-C7 | 1.522 |
| C7-C8 | 1.514 |
| C8-F9 | 1.404 |
| C8-C10 | 1.518 |
| C10-C11 | 1.538 |
| C11-C12 | 1.543 |
| C12-C13 | 1.526 |
| C12-C14 | 1.525 |
| C11-C15 | 1.533 |
| C15-C3 | 1.529 |
| C1-H16 | 1.088 |
| C1-H17 | 1.088 |
| C1-H18 | 1.097 |
| N2-H19 | 1.012 |
| C3-H20 | 1.101 |
| C4-H21 | 1.089 |
| C4-H22 | 1.089 |
| C5-H23 | 1.097 |
| O6-H24 | 0.960 |
| C7-H25 | 1.089 |
| C7-H26 | 1.093 |
| C8-H27 | 1.093 |
| C10-H28 | 1.092 |
| C10-H29 | 1.090 |
| C11-H30 | 1.095 |
| C12-H31 | 1.094 |
| C13-H32 | 1.090 |
| C13-H33 | 1.090 |
| C13-H34 | 1.090 |
| C14-H35 | 1.090 |
| C14-H36 | 1.090 |
| C14-H37 | 1.091 |
| C15-H38 | 1.093 |
| C15-H39 | 1.094 |

| angle | value (degrees) |
| --- | --- |
| C1-N2-C3 | 112.7 |
| N2-C3-C4 | 108.4 |
| N2-C3-C15 | 107.6 |
| C4-C3-C15 | 113.5 |
| C3-C4-C5 | 116.0 |
| C4-C5-O6 | 105.4 |
| C4-C5-C7 | 116.2 |
| O6-C5-C7 | 109.0 |
| C5-C7-C8 | 116.3 |
| C7-C8-F9 | 105.8 |
| C7-C8-C10 | 117.7 |
| F9-C8-C10 | 107.2 |
| C8-C10-C11 | 115.6 |
| C10-C11-C12 | 110.0 |